Calculated bond dissociation enthalpies of CC(O)=S (isolated molecules, 298.15 K, machine-learned potential, ±0.016 eV)

| bond | radicals formed | bond dissociation enthalpy (eV) |
| --- | --- | --- |
| C-O | C[C]=S + [OH] (hydroxyl radical) | 4.533 |
| C-C | [CH3] (methyl radical) + O[C]=S | 4.008 |
| C-H | [CH2]C(O)=S + [H] (hydrogen atom) | 3.930 |
| O-H | CC([O])=S + [H] (hydrogen atom) | 3.667 |